Conformers of CC(=O)C/C=C\C=C\C1CCC1 (calculated, isolated molecules, atoms numbered as in the SMILES, hydrogens last, ±0.4 kJ/mol)

conformer: shape | energy above the lowest (kJ/mol)
1: C1-C2-C4-C5 -81°; C2-C4-C5-C6 104°; C5-C6-C7-C8 -179°; C7-C8-C9-C10 -128° | 0.00
2: C1-C2-C4-C5 -83°; C2-C4-C5-C6 103°; C5-C6-C7-C8 -177°; C7-C8-C9-C10 130° | 0.05
3: C1-C2-C4-C5 67°; C2-C4-C5-C6 76°; C5-C6-C7-C8 180°; C7-C8-C9-C10 130° | 0.93
4: C1-C2-C4-C5 -69°; C2-C4-C5-C6 -73°; C5-C6-C7-C8 178°; C7-C8-C9-C10 -52° | 7.26